Conformers, computed (gas phase, atoms numbered as in the SMILES, hydrogens last, machine-learned potential, ±0.4 kJ/mol)

NC[C@H](C=O)/C=C\CCl

{"conformer": "1", "shape": "H10-N1-C2-C3 165°; N1-C2-C3-C4 65°; C2-C3-C4-O5 3°; C2-C3-C6-C7 -142°; C6-C7-C8-Cl9 -90°", "delta_e_kj_per_mol": 0.00}
{"conformer": "2", "shape": "H10-N1-C2-C3 -71°; N1-C2-C3-C4 -172°; C2-C3-C4-O5 -1°; C2-C3-C6-C7 -108°; C6-C7-C8-Cl9 -96°", "delta_e_kj_per_mol": 2.50}
{"conformer": "3", "shape": "H10-N1-C2-C3 -55°; N1-C2-C3-C4 -171°; C2-C3-C4-O5 -108°; C2-C3-C6-C7 -99°; C6-C7-C8-Cl9 112°", "delta_e_kj_per_mol": 3.63}
{"conformer": "4", "shape": "H10-N1-C2-C3 74°; N1-C2-C3-C4 -66°; C2-C3-C4-O5 0°; C2-C3-C6-C7 77°; C6-C7-C8-Cl9 112°", "delta_e_kj_per_mol": 4.25}
{"conformer": "5", "shape": "H10-N1-C2-C3 -73°; N1-C2-C3-C4 -177°; C2-C3-C4-O5 -4°; C2-C3-C6-C7 64°; C6-C7-C8-Cl9 -105°", "delta_e_kj_per_mol": 7.07}

NC/C=C/[C@H](C=O)B(O)O

{"conformer": "1", "shape": "H11-N1-C2-C3 -175°; N1-C2-C3-C4 -124°; C3-C4-C5-C6 -120°; C4-C5-C6-O7 -87°; C4-C5-B8-O9 -86°; hydrogen bond O10-H···O7 1.94 Å", "delta_e_kj_per_mol": 0.00}
{"conformer": "2", "shape": "H11-N1-C2-C3 53°; N1-C2-C3-C4 -119°; C3-C4-C5-C6 -120°; C4-C5-C6-O7 -88°; C4-C5-B8-O9 93°; hydrogen bond O9-H···O7 1.94 Å", "delta_e_kj_per_mol": 0.94}
{"conformer": "3", "shape": "H11-N1-C2-C3 62°; N1-C2-C3-C4 115°; C3-C4-C5-C6 -145°; C4-C5-C6-O7 180°; C4-C5-B8-O9 161°; hydrogen bond O9-H···O7 2.00 Å", "delta_e_kj_per_mol": 5.15}
{"conformer": "4", "shape": "H11-N1-C2-C3 -67°; N1-C2-C3-C4 0°; C3-C4-C5-C6 -140°; C4-C5-C6-O7 -12°; C4-C5-B8-O9 171°", "delta_e_kj_per_mol": 18.24}
{"conformer": "5", "shape": "H11-N1-C2-C3 65°; N1-C2-C3-C4 116°; C3-C4-C5-C6 -126°; C4-C5-C6-O7 139°; C4-C5-B8-O9 72°", "delta_e_kj_per_mol": 25.05}

NC/C=C/[C@H](C=O)CC(=O)O

{"conformer": "1", "shape": "H12-N1-C2-C3 67°; N1-C2-C3-C4 -124°; C3-C4-C5-C6 -111°; C4-C5-C6-O7 -109°; C4-C5-C8-C9 -174°", "delta_e_kj_per_mol": 0.00}
{"conformer": "2", "shape": "H12-N1-C2-C3 -53°; N1-C2-C3-C4 117°; C3-C4-C5-C6 -110°; C4-C5-C6-O7 -110°; C4-C5-C8-C9 -174°", "delta_e_kj_per_mol": 0.90}
{"conformer": "3", "shape": "H12-N1-C2-C3 -68°; N1-C2-C3-C4 123°; C3-C4-C5-C6 -111°; C4-C5-C6-O7 -142°; C4-C5-C8-C9 64°", "delta_e_kj_per_mol": 3.08}
{"conformer": "4", "shape": "H12-N1-C2-C3 -60°; N1-C2-C3-C4 -1°; C3-C4-C5-C6 25°; C4-C5-C6-O7 -115°; C4-C5-C8-C9 -169°", "delta_e_kj_per_mol": 3.35}
{"conformer": "5", "shape": "H12-N1-C2-C3 64°; N1-C2-C3-C4 118°; C3-C4-C5-C6 25°; C4-C5-C6-O7 -114°; C4-C5-C8-C9 -169°", "delta_e_kj_per_mol": 3.44}

NC/C=C/[C@H](C=O)[N+](=O)[O-]

{"conformer": "1", "shape": "H11-N1-C2-C3 170°; N1-C2-C3-C4 -6°; C3-C4-C5-C6 -116°; C4-C5-C6-O7 100°; C4-C5-N8-O9 -118°", "delta_e_kj_per_mol": 0.00}
{"conformer": "2", "shape": "H11-N1-C2-C3 -61°; N1-C2-C3-C4 1°; C3-C4-C5-C6 -114°; C4-C5-C6-O7 98°; C4-C5-N8-O9 -121°", "delta_e_kj_per_mol": 0.42}
{"conformer": "3", "shape": "H11-N1-C2-C3 -173°; N1-C2-C3-C4 -124°; C3-C4-C5-C6 -116°; C4-C5-C6-O7 98°; C4-C5-N8-O9 -120°", "delta_e_kj_per_mol": 1.26}
{"conformer": "4", "shape": "H11-N1-C2-C3 -174°; N1-C2-C3-C4 -124°; C3-C4-C5-C6 -126°; C4-C5-C6-O7 33°; C4-C5-N8-O9 69°", "delta_e_kj_per_mol": 2.10}
{"conformer": "5", "shape": "H11-N1-C2-C3 -170°; N1-C2-C3-C4 8°; C3-C4-C5-C6 -125°; C4-C5-C6-O7 40°; C4-C5-N8-O9 71°", "delta_e_kj_per_mol": 2.62}

NC/C=C\[C@H](C=O)c1ccc([N+](=O)[O-])cc1

{"conformer": "1", "shape": "H17-N1-C2-C3 -171°; N1-C2-C3-C4 -65°; C3-C4-C5-C6 -122°; C4-C5-C6-O7 -5°; C4-C5-C8-C9 -103°", "delta_e_kj_per_mol": 0.00}
{"conformer": "2", "shape": "H17-N1-C2-C3 53°; N1-C2-C3-C4 -103°; C3-C4-C5-C6 -156°; C4-C5-C6-O7 -8°; C4-C5-C8-C9 -111°", "delta_e_kj_per_mol": 1.64}
{"conformer": "3", "shape": "H17-N1-C2-C3 -73°; N1-C2-C3-C4 115°; C3-C4-C5-C6 -75°; C4-C5-C6-O7 105°; C4-C5-C8-C9 51°", "delta_e_kj_per_mol": 1.92}
{"conformer": "4", "shape": "H17-N1-C2-C3 70°; N1-C2-C3-C4 -137°; C3-C4-C5-C6 -73°; C4-C5-C6-O7 111°; C4-C5-C8-C9 -131°", "delta_e_kj_per_mol": 2.35}
{"conformer": "5", "shape": "H17-N1-C2-C3 -174°; N1-C2-C3-C4 -1°; C3-C4-C5-C6 -89°; C4-C5-C6-O7 92°; C4-C5-C8-C9 57°; hydrogen bond N1-H···O7 2.22 Å", "delta_e_kj_per_mol": 2.76}

NC/C=C/[C@H]([SiH3])C=O

{"conformer": "1", "shape": "H9-N1-C2-C3 175°; N1-C2-C3-C4 123°; C3-C4-C5-Si6 -94°; C4-C5-C7-O8 20°", "delta_e_kj_per_mol": 0.00}
{"conformer": "2", "shape": "H9-N1-C2-C3 -60°; N1-C2-C3-C4 0°; C3-C4-C5-Si6 -94°; C4-C5-C7-O8 20°", "delta_e_kj_per_mol": 0.54}
{"conformer": "3", "shape": "H9-N1-C2-C3 -54°; N1-C2-C3-C4 117°; C3-C4-C5-Si6 -93°; C4-C5-C7-O8 20°", "delta_e_kj_per_mol": 1.34}
{"conformer": "4", "shape": "H9-N1-C2-C3 53°; N1-C2-C3-C4 -117°; C3-C4-C5-Si6 -91°; C4-C5-C7-O8 21°", "delta_e_kj_per_mol": 1.49}
{"conformer": "5", "shape": "H9-N1-C2-C3 174°; N1-C2-C3-C4 -6°; C3-C4-C5-Si6 84°; C4-C5-C7-O8 25°", "delta_e_kj_per_mol": 6.09}